# Calculated reaction enthalpies from bond strengths (isolated molecules, 298.15 K, bond dissociation enthalpies in kcal/mol, ±0.5 kcal/mol)

CC(=O)C=C(O)C(C)=O + methane (C) → CC=C(O)C(C)=O + acetaldehyde (CC=O)
Broken: C-C in CC(=O)C=C(O)C(C)=O 103.6, C-H in methane (C) 104.7
Formed: C-C in CC=C(O)C(C)=O 105.4, C-H in acetaldehyde (CC=O) 89.1
ΔH = 208.3 - 194.5 = 13.8 kcal/mol

CC(=O)C=C(O)C(F)(F)F + methane (C) → CCC(=O)C=C(O)C(F)(F)F + hydrogen ([H][H])
Broken: C-H in CC(=O)C=C(O)C(F)(F)F 96.1, C-H in methane (C) 104.7
Formed: C-C in CCC(=O)C=C(O)C(F)(F)F 84.3, H-H in hydrogen ([H][H]) 104.1
ΔH = 200.8 - 188.4 = 12.4 kcal/mol

CC(=O)C=C(O)C1CC1 + hydrogen peroxide (OO) → OC=C(O)C1CC1 + acetic acid (CC(=O)O)
Broken: C-C in CC(=O)C=C(O)C1CC1 110.2, O-O in hydrogen peroxide (OO) 50.1
Formed: C-O in OC=C(O)C1CC1 109.9, C-O in acetic acid (CC(=O)O) 109.3
ΔH = 160.3 - 219.2 = -58.9 kcal/mol